**Calculated enthalpies of isomers of C17H26N4 (gas phase, 298.15 K, machine-learned potential, ±1.3 kJ/mol)**

| isomer | ΔH relative to the lowest isomer listed (kJ/mol) |
| --- | --- |
| C#C[C@@H]1CCC[C@]1(C)CC[C@H](NN)c1ccnc(CN)c1 | 10 |
| C#C[C@@H]1CCC[C@@]1(C)CC[C@H](NN)c1ccnc(CN)c1 | 8 |
| C#C[C@@H]1CCC[C@@]1(C)CC[C@@H](NN)c1ccnc(CN)c1 | 4 |
| C#C[C@@H]1CCC[C@]1(C)CC[C@@H](NN)c1ccnc(CN)c1 | 0 |